**Bond lengths and angles of COc1ccc(/C=C\Oc2ccccc2)cc1, computed (gas phase, atoms numbered as in the SMILES, hydrogens last)**

bond: length (Å)
C1-O2: 1.414
O2-C3: 1.360
C3:C4: 1.396
C4:C5: 1.381
C5:C6: 1.404
C6-C7: 1.461
C7=C8: 1.337
C8-O9: 1.369
O9-C10: 1.373
C10:C11: 1.391
C11:C12: 1.387
C12:C13: 1.393
C13:C14: 1.389
C14:C15: 1.393
C6:C16: 1.397
C16:C17: 1.393
C17:C3: 1.392
C15:C10: 1.390

angle: value (degrees)
C1-O2-C3: 116.9
O2-C3-C4: 115.9
O2-C3-C17: 124.6
C4-C3-C17: 119.5
C3-C4-C5: 119.9
C4-C5-C6: 121.7
C5-C6-C7: 118.0
C5-C6-C16: 117.5
C7-C6-C16: 124.5
C6-C7-C8: 129.9
C7-C8-O9: 123.2
C8-O9-C10: 117.0
O9-C10-C11: 116.5
O9-C10-C15: 122.6